# Spider of single atoms of C, H and S, C13H12S13, computed

Start (Å):
S (1.40, 0.03, -0.02); C (-0.25, 1.32, 0.10); S (-1.16, 0.54, 0.07); H (-1.13, -0.56, -0.01); C (-0.27, -1.30, -0.08); S (0.83, -1.18, -0.02); H (2.44, 1.15, 0.69); C (3.40, 1.38, 1.12); S (4.28, 1.82, 0.13); H (4.97, 2.29, -0.95); C (0.92, 2.37, 0.63); S (1.18, 3.44, 1.17); H (1.70, 4.13, -0.05); C (2.08, 5.06, -1.02); S (-1.03, 2.41, 0.66); H (-1.53, 3.51, 1.07); C (-1.79, 4.19, 0.12); S (-2.12, 4.98, -0.94); H (-2.32, 0.96, 0.64); C (-3.39, 1.39, 1.06); S (-4.32, 1.73, 0.09); H (-5.00, 2.09, -0.84); C (-2.38, -1.07, 0.56); S (-3.38, -1.46, 1.03); H (-4.12, -1.78, 0.14); C (-4.90, -2.11, -0.89); S (-0.87, -2.42, 0.69); H (-1.37, -3.42, 1.03); C (-1.66, -4.15, 0.02); S (-2.07, -5.04, -1.00); H (1.01, -2.36, 0.61); C (1.49, -3.33, 1.02); S (1.85, -4.22, 0.03); H (2.12, -5.07, -0.96); C (2.37, -0.91, 0.57); S (3.37, -1.34, 1.16); H (4.23, -1.70, 0.08); C (5.06, -2.07, -0.91)

Relaxed: C4H2S4, C2H2S3, C2HS2, 3 CH2S and C2HS
Energy released: 13069 kJ/mol, ±2%

Relaxed positions (Å):
S 2.29 0.41 -0.85
C -0.83 2.47 0.32
S -0.92 1.38 -0.92
H -1.82 -3.40 -1.57
C -0.92 -3.21 -0.99
S 0.36 -2.40 -1.57
H 4.16 2.12 1.49
C 4.57 2.56 0.58
S 6.02 1.91 0.22
H 6.33 0.95 1.14
C 0.30 3.27 0.56
S 1.01 4.46 1.81
H 2.44 3.61 -0.23
C 1.53 3.65 0.35
S -2.13 2.52 1.51
H -3.11 4.33 2.60
C -2.43 4.20 1.77
S -1.84 5.45 0.93
H -3.86 1.40 -0.61
C -4.65 2.04 -0.20
S -4.78 3.42 -1.07
H -3.84 3.42 -2.06
C -3.69 -1.38 -0.03
S -3.10 -1.09 1.44
H -4.57 -1.82 -2.10
C -4.14 -1.61 -1.16
S -0.98 -3.82 0.62
H -2.66 -5.04 1.70
C -2.50 -4.67 0.68
S -3.59 -4.94 -0.48
H 1.95 -3.35 0.83
C 2.35 -4.34 1.06
S 2.80 -5.08 -0.33
H 2.55 -4.22 -1.37
C 2.90 -0.26 0.40
S 3.79 -1.00 1.57
H 5.37 -1.20 -0.14
C 5.28 -1.41 0.93

Heated to 2200 K, 1.5 ps at each temperature: C4H2S4, C3H3S2, C2H2S3, 2 CH2S, CHS and CS